**Bond dissociation enthalpy by substituent, calculated (isolated molecules, 298.15 K, machine-learned potential, ±2 kJ/mol)**

substituent: molecule | product | bond dissociation enthalpy (kJ/mol)
- vinyl: 1-butene, C=CCC | C=C[CH]C + [H] | 353
- 2-furyl: 2-ethylfuran, CCc1ccco1 | C[CH]c1ccco1 + [H] | 355
- amino: ethylamine, CCN | C[CH]N + [H] | 384
- hydroxy: ethanol, CCO | C[CH]O + [H] | 396
- chloro: chloroethane, CCCl | C[CH]Cl + [H] | 407
- chloromethyl: CCCCl | C[CH]CCl + [H] | 409
- acetoxy: ethyl acetate, CCOC(C)=O | C[CH]OC(C)=O + [H] | 409
- methyl: propane, CCC | C[CH]C + [H] | 412
- ethyl: butane, CCCC | C[CH]CC + [H] | 413
- isopropyl: CCC(C)C | C[CH]C(C)C + [H] | 413
- trifluoromethoxy: CCOC(F)(F)F | C[CH]OC(F)(F)F + [H] | 414
- allyl: C=CCCC | C=CC[CH]C + [H] | 414

- trimethylsilyl: CC#Cc1ccc([Si](C)(C)C)cc1 | CC#Cc1[c]cc([Si](C)(C)C)cc1 + [H] | 474
- cyclobutyl: CC#Cc1ccc(C2CCC2)cc1 | CC#Cc1[c]cc(C2CCC2)cc1 + [H] | 475
- isopropenyl: C=C(C)c1ccc(C#CC)cc1 | C=C(C)c1c[c]c(C#CC)cc1 + [H] | 475
- acetamido: CC#Cc1ccc(NC(C)=O)cc1 | CC#Cc1[c]cc(NC(C)=O)cc1 + [H] | 475
- H: propynylbenzene, CC#Cc1ccccc1 | CC#Cc1[c]cccc1 + [H] | 476
- methoxycarbonyl: CC#Cc1ccc(C(=O)OC)cc1 | CC#Cc1[c]cc(C(=O)OC)cc1 + [H] | 477
- fluoro: CC#Cc1ccc(F)cc1 | CC#Cc1[c]cc(F)cc1 + [H] | 477
- methylsulfonyl: CC#Cc1ccc(S(C)(=O)=O)cc1 | CC#Cc1[c]cc(S(C)(=O)=O)cc1 + [H] | 478
- trifluoromethyl: CC#Cc1ccc(C(F)(F)F)cc1 | CC#Cc1[c]cc(C(F)(F)F)cc1 + [H] | 479
- nitro: CC#Cc1ccc([N+](=O)[O-])cc1 | CC#Cc1[c]cc([N+](=O)[O-])cc1 + [H] | 479

- phenyl: Cc1ccc(CC(N)(C#N)c2ccccc2)cc1 | [CH2]c1ccc(C)cc1 + N#C[C](N)c1ccccc1 | 232
- tert-butyl: Cc1ccc(CC(N)(C#N)C(C)(C)C)cc1 | [CH2]c1ccc(C)cc1 + CC(C)(C)[C](N)C#N | 259
- chloromethyl: Cc1ccc(CC(N)(C#N)CCl)cc1 | [CH2]c1ccc(C)cc1 + N#C[C](N)CCl | 262
- H: Cc1ccc(CC(N)C#N)cc1 | [CH2]c1ccc(C)cc1 + N#C[CH]N | 264
- methoxymethyl: COCC(N)(C#N)Cc1ccc(C)cc1 | COC[C](N)C#N + [CH2]c1ccc(C)cc1 | 264
- allyl: C=CCC(N)(C#N)Cc1ccc(C)cc1 | C=CC[C](N)C#N + [CH2]c1ccc(C)cc1 | 270
- trifluoromethoxy: Cc1ccc(CC(N)(C#N)OC(F)(F)F)cc1 | [CH2]c1ccc(C)cc1 + N#C[C](N)OC(F)(F)F | 287